Computed positions (Å) and forces (kJ/mol/Å, ±0.9), distorted molecules. Atoms in the order of the SMILES, hydrogens last

## CNC(=O)O

Energy above the relaxed shape: 38.6 kJ/mol

Positions:
C1 0.225 1.425 -0.083
N2 -0.242 0.109 -0.495
C3 0.073 -0.948 0.304
O4 0.735 -0.980 1.218
O5 -0.579 -2.064 -0.243
H6 -0.508 1.908 0.633
H7 1.144 1.294 0.417
H8 0.343 2.043 -0.963
H9 -0.923 0.033 -1.223
H10 -0.309 -2.756 0.340

Forces:
C1 -198.2 16.0 19.9
N2 71.3 72.7 66.6
C3 -520.2 -40.6 -704.0
O4 422.4 -8.6 581.7
O5 34.1 102.3 19.0
H6 80.6 -36.9 -77.8
H7 98.4 2.7 46.0
H8 7.8 18.3 -2.6
H9 -6.3 -30.9 7.9
H10 10.1 -95.0 43.3

Bond to hydrogen, length, relaxed length, force on H away from its neighbour:
C1–H6 1.133 1.091 -117.1
C1–H7 1.054 1.085 107.2
C1–H8 1.082 1.087 13.4
N2–H9 1.000 1.002 0.9
O5–H10 0.944 0.962 99.2

## CC(C)C/N=C\CF

Energy above the relaxed shape: 15.5 kJ/mol

Positions:
C1 -1.391 -1.295 -1.587
C2 -0.541 -0.067 -1.296
C3 -1.402 1.180 -1.159
C4 0.283 -0.287 -0.036
N5 1.210 0.817 0.185
C6 1.804 0.873 1.304
C7 1.640 -0.093 2.443
F8 2.455 0.293 3.490
H9 -2.090 -1.480 -0.768
H10 -0.777 -2.187 -1.714
H11 -1.976 -1.157 -2.495
H12 0.164 0.084 -2.117
H13 -1.954 1.376 -2.078
H14 -2.129 1.053 -0.354
H15 -0.728 2.138 -0.909
H16 0.855 -1.217 -0.128
H17 -0.399 -0.412 0.817
H18 2.509 1.681 1.482
H19 1.921 -1.104 2.145
H20 0.609 -0.110 2.801

Forces:
C1 -2.7 0.9 -1.6
C2 7.9 11.4 1.4
C3 130.1 181.4 45.8
C4 0.7 -1.6 1.6
N5 1.9 -0.5 0.0
C6 0.3 -0.1 -0.8
C7 -3.5 1.1 1.0
F8 0.3 -0.3 0.0
H9 -0.6 -0.7 0.6
H10 -0.1 1.3 0.5
H11 0.4 -0.4 0.7
H12 -0.4 -0.6 0.8
H13 5.0 7.5 0.7
H14 4.2 6.5 3.8
H15 -145.2 -205.6 -53.7
H16 -0.6 1.0 0.2
H17 0.2 0.0 -0.5
H18 -0.3 -0.3 -0.1
H19 0.6 -1.0 -0.4
H20 2.0 0.3 -0.1

Bond to hydrogen, length, relaxed length, force on H away from its neighbour:
C1–H9 1.093 1.093 1.0
C1–H10 1.090 1.090 -1.2
C1–H11 1.089 1.089 -0.8
C2–H12 1.093 1.093 -0.9
C3–H13 1.090 1.090 -1.8
C3–H14 1.092 1.092 -0.8
C3–H15 1.198 1.088 -257.4
C4–H16 1.096 1.096 -1.2
C4–H17 1.099 1.099 -0.5
C6–H18 1.087 1.087 -0.4
C7–H19 1.091 1.091 1.2
C7–H20 1.092 1.092 -1.9

## NC(=O)CBCF

Energy above the relaxed shape: 78.8 kJ/mol

Positions:
N1 -0.217 -1.125 -1.365
C2 -0.083 -1.539 -0.183
O3 -0.558 -2.617 0.091
C4 0.708 -0.600 0.811
B5 -0.160 0.606 1.070
C6 -0.266 1.884 0.096
F7 0.602 1.662 -0.953
H8 -0.764 -1.629 -2.074
H9 0.077 -0.198 -1.705
H10 1.008 -1.268 1.610
H11 1.605 -0.346 0.188
H12 -0.872 0.602 1.961
H13 -1.219 2.045 -0.219
H14 0.129 2.739 0.706

Forces:
N1 -49.5 364.1 -676.6
C2 18.5 -132.6 379.5
O3 -1.7 -97.7 156.0
C4 137.8 -142.1 -192.8
B5 -65.7 125.8 -57.9
C6 330.5 -157.0 295.2
F7 29.3 49.0 -118.0
H8 47.3 -2.6 109.4
H9 2.8 -76.7 71.2
H10 -18.5 27.3 25.5
H11 -49.9 -6.3 65.5
H12 -81.0 11.9 114.5
H13 -251.9 72.0 -109.4
H14 -48.1 -35.2 -62.1

Bond to hydrogen, length, relaxed length, force on H away from its neighbour:
N1–H8 1.028 1.003 -99.4
N1–H9 1.030 1.004 -91.7
C4–H10 1.084 1.084 -3.1
C4–H11 1.121 1.092 -77.7
B5–H12 1.141 1.191 140.0
C6–H13 1.017 1.094 281.5
C6–H14 1.122 1.095 -77.5